## Dissociation curves, calculated (isolated molecules, molecules kept rigid in the shapes that they have in contact, zero with the same shapes far apart, ±0.4 kJ/mol)

### guanidinium, NC(N)=[NH2+] and isobutane, CC(C)C, H···C

{"distance_angstrom": 2.00, "interaction_energy_kj_per_mol": -13.4}
{"distance_angstrom": 2.20, "interaction_energy_kj_per_mol": -26.0}
{"distance_angstrom": 2.40, "interaction_energy_kj_per_mol": -28.9}
{"distance_angstrom": 2.60, "interaction_energy_kj_per_mol": -27.3}
{"distance_angstrom": 2.80, "interaction_energy_kj_per_mol": -24.1}
{"distance_angstrom": 3.10, "interaction_energy_kj_per_mol": -18.8}
{"distance_angstrom": 3.40, "interaction_energy_kj_per_mol": -14.2}
{"distance_angstrom": 3.90, "interaction_energy_kj_per_mol": -8.8}
{"distance_angstrom": 4.40, "interaction_energy_kj_per_mol": -5.5}
{"distance_angstrom": 5.40, "interaction_energy_kj_per_mol": -2.4}
{"distance_angstrom": 6.40, "interaction_energy_kj_per_mol": -1.2}
{"distance_angstrom": 8.40, "interaction_energy_kj_per_mol": -0.2}

### formaldehyde, C=O and nitromethane, C[N+](=O)[O-], O···N

{"distance_angstrom": 2.53, "interaction_energy_kj_per_mol": -11.3}
{"distance_angstrom": 2.73, "interaction_energy_kj_per_mol": -21.4}
{"distance_angstrom": 2.93, "interaction_energy_kj_per_mol": -23.7}
{"distance_angstrom": 3.13, "interaction_energy_kj_per_mol": -22.4}
{"distance_angstrom": 3.33, "interaction_energy_kj_per_mol": -19.9}
{"distance_angstrom": 3.63, "interaction_energy_kj_per_mol": -15.7}
{"distance_angstrom": 3.93, "interaction_energy_kj_per_mol": -12.1}
{"distance_angstrom": 4.43, "interaction_energy_kj_per_mol": -8.0}
{"distance_angstrom": 4.93, "interaction_energy_kj_per_mol": -5.4}
{"distance_angstrom": 5.93, "interaction_energy_kj_per_mol": -2.8}
{"distance_angstrom": 6.93, "interaction_energy_kj_per_mol": -1.7}
{"distance_angstrom": 8.93, "interaction_energy_kj_per_mol": -0.7}

### CN(C)CO and bromomethane, CBr, O···Br

{"distance_angstrom": 3.05, "interaction_energy_kj_per_mol": -7.5}
{"distance_angstrom": 3.25, "interaction_energy_kj_per_mol": -14.8}
{"distance_angstrom": 3.45, "interaction_energy_kj_per_mol": -16.5}
{"distance_angstrom": 3.65, "interaction_energy_kj_per_mol": -15.6}
{"distance_angstrom": 3.85, "interaction_energy_kj_per_mol": -13.6}
{"distance_angstrom": 4.15, "interaction_energy_kj_per_mol": -10.4}
{"distance_angstrom": 4.45, "interaction_energy_kj_per_mol": -7.6}
{"distance_angstrom": 4.95, "interaction_energy_kj_per_mol": -4.4}
{"distance_angstrom": 5.45, "interaction_energy_kj_per_mol": -2.6}
{"distance_angstrom": 6.45, "interaction_energy_kj_per_mol": -1.0}
{"distance_angstrom": 7.45, "interaction_energy_kj_per_mol": -0.5}
{"distance_angstrom": 9.45, "interaction_energy_kj_per_mol": -0.2}

### ethane, CC and glyoxal, O=CC=O, C···C

{"distance_angstrom": 2.99, "interaction_energy_kj_per_mol": -2.8}
{"distance_angstrom": 3.19, "interaction_energy_kj_per_mol": -7.1}
{"distance_angstrom": 3.39, "interaction_energy_kj_per_mol": -8.1}
{"distance_angstrom": 3.59, "interaction_energy_kj_per_mol": -7.5}
{"distance_angstrom": 3.79, "interaction_energy_kj_per_mol": -6.5}
{"distance_angstrom": 4.09, "interaction_energy_kj_per_mol": -4.7}
{"distance_angstrom": 4.39, "interaction_energy_kj_per_mol": -3.4}
{"distance_angstrom": 4.89, "interaction_energy_kj_per_mol": -1.8}
{"distance_angstrom": 5.39, "interaction_energy_kj_per_mol": -1.0}
{"distance_angstrom": 6.39, "interaction_energy_kj_per_mol": -0.4}
{"distance_angstrom": 7.39, "interaction_energy_kj_per_mol": -0.2}
{"distance_angstrom": 9.39, "interaction_energy_kj_per_mol": 0.0}